Geometry, computed (isolated molecules, Å, at the energy minimum)

CC(=O)COc1nnc(C)[nH]1, C6H9N3O2

Rotational constants (GHz): 2.801, 0.624, 0.594

20
CC(=O)COc1nnc(C)[nH]1
C -0.10 -0.56 0.57
N 1.97 -0.74 -0.01
H 0.27 -0.54 2.65
H -2.80 0.97 -2.97
H 3.03 -1.70 2.84
C -1.99 -0.20 -0.67
O -1.26 2.05 -0.41
H -1.05 0.93 -3.17
O -1.43 -0.46 0.61
C -1.87 1.42 -2.63
C 3.09 -0.82 2.20
N 0.66 -0.63 -0.48
C -1.66 1.20 -1.16
H -1.86 2.48 -2.85
H -3.07 -0.29 -0.55
H 3.99 -0.88 1.59
C 1.92 -0.73 1.29
H -1.64 -0.94 -1.39
H 3.16 0.07 2.84
N 0.62 -0.62 1.71

CC(=O)C[P@](C)[C@]1(O)NCO[C@@H]1S, C7H14NO3PS

Rotational constants (GHz): 1.131, 0.431, 0.364

27
CC(=O)C[P@](C)[C@]1(O)NCO[C@@H]1S
N 2.11 0.16 0.21
H 4.16 -0.32 0.11
O 3.00 -1.58 -1.00
H 1.56 -0.41 -3.15
H 0.07 -0.80 1.51
O -1.21 0.24 2.24
C -1.76 -0.57 -1.05
H 2.29 0.86 -0.51
H 1.25 -2.69 -0.83
C -0.63 1.65 0.41
C 1.60 -1.71 -1.17
H 3.13 -1.43 1.06
S 1.18 -1.67 -2.92
O 0.48 -1.40 0.86
H -1.03 2.57 -0.01
C 3.19 -0.80 0.17
C -2.93 1.73 1.55
C 0.96 -0.64 -0.22
H -1.91 -1.08 -0.10
P -0.28 0.51 -1.03
H -2.64 0.04 -1.29
H -2.84 2.79 1.77
H -3.51 1.23 2.32
H -1.64 -1.30 -1.84
C -1.55 1.12 1.48
H -3.42 1.63 0.58
H 0.34 1.85 0.85

CC(=O)C[P@](C)[C@@]1(O)NCO[C@H]1S, C7H14NO3PS

Rotational constants (GHz): 0.817, 0.584, 0.472

27
CC(=O)C[P@](C)[C@@]1(O)NCO[C@H]1S
H 0.24 -1.86 -3.62
H -0.27 -1.16 3.72
O -1.47 0.41 -1.01
H -0.13 2.64 -1.25
O -0.57 -2.29 -1.76
H 1.19 -0.40 3.03
H -0.91 2.01 0.99
C -0.17 -0.14 -0.95
O -1.67 -0.26 1.82
C 0.91 2.45 -0.97
C 0.16 -0.24 3.34
S 1.30 -2.22 0.18
H -1.89 0.23 -0.16
C -0.28 -1.63 -0.56
H -1.34 -1.10 -3.24
H 0.17 0.52 4.12
C -0.36 -1.38 -2.85
H 1.29 3.28 -0.37
H 0.89 -3.50 0.20
C -0.09 1.45 1.41
N 0.31 -0.22 -2.32
P 1.05 0.92 0.03
H 0.51 2.09 2.06
C -0.63 0.27 2.17
H 1.31 -0.40 -2.29
H 1.51 2.36 -1.86
H -1.07 -1.82 0.15

CC(=O)C[P@](C)[C@@]1(O)NCO[C@@H]1S, C7H14NO3PS

Rotational constants (GHz): 0.870, 0.547, 0.440

27
CC(=O)C[P@](C)[C@@]1(O)NCO[C@@H]1S
H 0.45 2.03 2.00
H -0.94 1.25 2.81
C -1.41 -0.09 0.58
C -0.23 -0.96 1.07
C 1.60 1.16 -0.91
C 0.93 -0.10 -1.44
O 2.33 1.15 0.05
H -1.11 -2.13 -1.53
H -0.07 0.14 -1.80
H 0.25 2.70 -1.42
H -1.65 -0.22 -0.48
P 0.95 -1.55 -0.28
H 1.34 2.27 -2.73
H 1.43 0.06 1.68
H -0.46 -3.48 -0.59
C 1.28 2.42 -1.66
O -0.68 -2.14 1.72
S -2.91 -0.49 1.55
H 1.95 3.21 -1.35
C -0.20 -2.63 -1.22
H 1.50 -0.41 -2.32
C -0.23 1.19 1.98
N 0.47 -0.08 1.99
H 0.32 -3.00 -2.10
H -3.60 0.52 1.03
H -0.36 -2.05 2.62
O -0.96 1.23 0.75

CC(=O)C[P@](C)[C@@H]1C[C@](F)(NOC(N)=O)C1, C9H16FN2O3P

Rotational constants (GHz): 0.846, 0.234, 0.218

32
CC(=O)C[P@](C)[C@@H]1C[C@](F)(NOC(N)=O)C1
H -0.56 1.05 -3.45
H -3.10 -0.59 -2.33
N 0.83 0.53 1.79
C -2.20 -2.19 -1.22
O 1.56 1.70 2.20
H -4.26 -2.30 -0.70
N 2.86 2.65 3.73
H -0.42 2.40 -2.30
P -1.25 0.43 -1.17
C 1.56 -0.08 0.72
H -1.55 -1.20 -2.99
H -3.31 -1.28 0.37
H -2.01 1.94 -2.91
F 2.84 -0.44 1.12
C 2.16 1.53 3.41
H -0.10 -1.57 0.68
H 1.38 -2.04 -0.18
O 2.02 0.55 4.11
H 1.24 1.76 -0.47
H 0.68 -0.72 -2.08
H 3.10 3.28 3.00
C -3.30 -2.22 -0.19
C 0.74 -1.21 0.10
C -1.03 1.56 -2.60
H 0.86 -0.08 2.61
C 1.52 0.72 -0.58
H 2.46 0.64 -1.12
H -3.16 -3.06 0.47
H 3.48 2.56 4.52
O -1.40 -3.10 -1.34
C -2.10 -0.96 -2.08
C 0.44 -0.27 -1.11

CC(=O)C[P@](C)C[P@](C)[C@@H]1CCC[C@H]1OC(F)(F)F, C12H21F3O2P2

Rotational constants (GHz): 0.401, 0.233, 0.167

40
CC(=O)C[P@](C)C[P@](C)[C@@H]1CCC[C@H]1OC(F)(F)F
H -2.27 -2.99 -1.38
H 0.35 1.29 -0.46
H -4.10 0.10 0.07
C 3.61 -0.52 -0.61
C -1.63 0.96 1.90
C -2.19 -1.98 -1.79
H 2.20 1.04 4.23
C 2.51 1.17 1.37
C 3.38 0.69 2.50
H -1.93 -2.09 -2.85
C 1.06 0.64 -0.96
O 4.59 0.67 2.40
F -0.98 0.86 3.04
O -1.34 -0.10 1.15
P 0.20 -0.53 -2.10
C 2.67 0.19 3.73
H -1.25 1.43 -2.54
C -3.37 -0.67 -0.17
H 3.05 1.90 0.77
F -2.94 1.08 2.17
H 1.87 -0.50 3.45
H 3.45 -1.26 -1.39
H -3.59 -0.41 -2.30
H -1.46 0.15 -3.75
P 2.04 -0.29 0.31
C -1.13 -1.18 -0.99
H 3.95 0.41 -1.06
H 1.58 1.59 1.75
H -1.89 0.84 -0.60
C -1.94 -0.16 -0.17
C -0.73 0.68 -3.13
H 4.37 -0.88 0.07
H -3.46 -1.48 0.56
H 1.73 1.27 -1.56
F -1.26 2.12 1.32
H -0.62 -1.83 -0.28
C -3.51 -1.23 -1.58
H 3.37 -0.29 4.40
H -4.38 -1.87 -1.71
H -0.03 1.18 -3.79